Computed reaction thermochemistry (isolated molecules, 298.15 K, ±0.9 kcal/mol)

reaction	type	heat of reaction (kcal/mol)
CN(c1cccc(Cl)c1)C1CCCCSC1 + hydrogen chloride, Cl = CN(c1ccccc1)C1CCCCSC1 + chlorine, ClCl	reverse of the chlorination of the aromatic ring	29.8
CN(c1ccccc1)C1CSCCCC1Cl + hydrogen chloride, Cl = CN(c1ccccc1)C1CCCCSC1 + chlorine, ClCl	reverse of the chlorination of a saturated carbon	29.1
CN(c1ccccc1[N+](=O)[O-])C1CCCCSC1 + water, O = CN(c1ccccc1)C1CCCCSC1 + nitric acid, O[N+](=O)[O-]	reverse of the nitration of the aromatic ring with nitric acid	24.0
CN(c1ccc(Cl)cc1)C1CCCCSC1 + hydrogen chloride, Cl = CN(c1ccccc1)C1CCCCSC1 + chlorine, ClCl	reverse of the chlorination of the aromatic ring	29.5